Computed positions (nm), relaxed molecules. Atoms in no particular order

{"atoms": ["C", "C", "H", "H", "H", "H", "H", "C", "H", "C", "C", "C", "H", "O", "H", "H", "C", "H", "H", "H", "Si", "H", "O", "H"],
 "positions": [[-0.0345, -0.0909, -0.1838], [-0.1445, -0.0256, 0.0189], [-0.2494, -0.0465, -0.0025], [0.1264, -0.1504, -0.0547], [-0.139, -0.2395, 0.0568], [0.2242, 0.2856, -0.0685], [0.1079, -0.2737, 0.2282], [-0.0674, -0.1575, 0.0485], [0.124, -0.0356, 0.2009], [0.1569, 0.286, 0.017], [0.0236, -0.1813, -0.0749], [-0.0796, 0.0315, -0.1066], [0.0363, -0.0661, -0.2627], [0.0415, 0.1024, -0.0717], [-0.1224, -0.1372, -0.2292], [0.2024, 0.2256, 0.0952], [0.0249, 0.2259, -0.0211], [-0.0594, -0.1298, 0.3238], [-0.1445, 0.0993, -0.1616], [0.0262, -0.2861, -0.104], [0.0301, -0.1497, 0.2079], [0.1416, 0.3874, 0.0524], [-0.0824, 0.279, -0.0083], [-0.1428, 0.0473, 0.0998]]}

Bonds of each atom but hydrogen, with their lengths:
C1: C11 0.1530, C12 0.1516, H13 0.1089, H15 0.1092
C2: H3 0.1091, C8 0.1556, C12 0.1524, H24 0.1089
C8: C2 0.1556, H5 0.1092, C11 0.1552, Si21 0.1870
C10: H6 0.1088, H16 0.1088, C17 0.1500, H22 0.1085
C11: C1 0.1530, H4 0.1092, C8 0.1552, H20 0.1088
C12: C1 0.1516, C2 0.1524, O14 0.1446, H19 0.1088
O14: C12 0.1446, C17 0.1345
C17: C10 0.1500, O14 0.1345, O23 0.1204
Si21: H7 0.1478, C8 0.1870, H9 0.1479, H18 0.1478
O23: C17 0.1204

Double bond: C17=O23

SMILES: CC(=O)O[C@H]1CC[C@@H]([SiH3])C1

Atoms in the order of the SMILES: C10, C17, O23, O14, C12, C1, C11, C8, Si21, C2


{"atoms": ["H", "H", "Br", "H", "N", "H", "C", "H", "C", "C", "C", "C", "N"],
 "positions": [[0.2498, 0.0349, -0.129], [-0.1075, 0.2513, 0.0443], [-0.2002, -0.2197, 0.178], [-0.2402, 0.0754, 0.1656], [-0.003, -0.1123, 0.0195], [0.2274, -0.1371, -0.086], [-0.1538, 0.0509, 0.106], [0.1466, -0.069, -0.227], [0.1797, -0.0478, -0.1252], [-0.1083, -0.0793, 0.0912], [-0.0799, 0.1468, 0.0388], [0.0616, -0.0114, -0.0414], [0.0276, 0.1174, -0.0348]]}

Bonds of each atom but hydrogen, with their lengths:
Br3: C10 0.1889
N5: C10 0.1316, C12 0.1344
C7: H4 0.1078, C10 0.1387, C11 0.1385
C9: H1 0.1085, H6 0.1086, H8 0.1091, C12 0.1493
C10: Br3 0.1889, N5 0.1316, C7 0.1387
C11: H2 0.1082, C7 0.1385, N13 0.1336
C12: N5 0.1344, C9 0.1493, N13 0.1334
N13: C11 0.1336, C12 0.1334

Aromatic bonds: N5:C10, N5:C12, C7:C10, C7:C11, C11:N13, C12:N13

SMILES: Cc1nccc(Br)n1

Atoms in the order of the SMILES: C9, C12, N13, C11, C7, C10, Br3, N5


{"atoms": ["H", "C", "H", "C", "H", "C", "C", "H", "H", "C", "H", "H", "H", "H", "H", "C", "H", "H", "H", "H", "O", "H", "C", "H", "C", "H", "H", "O", "C", "C", "H", "C", "H"],
 "positions": [[0.1566, 0.2518, -0.0134], [0.084, 0.2739, 0.0649], [0.0074, -0.4618, -0.2489], [0.0171, -0.354, -0.2586], [0.0301, -0.3287, -0.3637], [0.1215, -0.2824, -0.1704], [0.0211, -0.1666, -0.1521], [-0.2253, -0.0741, -0.1158], [-0.0039, -0.1697, 0.061], [0.0398, 0.2577, 0.2748], [0.1358, -0.3352, -0.076], [-0.0026, 0.3235, 0.0215], [0.1172, 0.4555, 0.1959], [-0.1721, -0.23, -0.2564], [0.1191, 0.0856, 0.1691], [0.1331, 0.348, 0.1911], [0.076, 0.2217, 0.371], [-0.0583, 0.3028, 0.287], [0.238, 0.3265, 0.2113], [-0.1335, -0.3139, -0.1046], [-0.1956, 0.1803, 0.1246], [0.1157, -0.0544, 0.002], [-0.0902, 0.0853, 0.1248], [-0.2705, 0.1363, 0.0833], [0.0169, -0.0965, -0.0178], [-0.0649, 0.0902, -0.0869], [0.0356, -0.0932, -0.232], [-0.2189, -0.0353, -0.0284], [-0.086, 0.0148, -0.01], [0.0385, 0.1581, 0.1567], [-0.1093, 0.0094, 0.2019], [-0.0911, -0.2658, -0.1928], [0.2188, -0.2595, -0.2135]]}

Bonds of each atom but hydrogen, with their lengths:
C2: H1 0.1090, H12 0.1088, C16 0.1544, C30 0.1546
C4: H3 0.1087, H5 0.1089, C6 0.1543, C32 0.1543
C6: C4 0.1543, C7 0.1544, H11 0.1091, H33 0.1089
C7: C6 0.1544, C25 0.1516, H27 0.1095, C32 0.1552
C10: C16 0.1545, H17 0.1089, H18 0.1087, C30 0.1545
C16: C2 0.1544, C10 0.1545, H13 0.1088, H19 0.1090
O21: C23 0.1419, H24 0.0962
C23: O21 0.1419, C29 0.1522, C30 0.1513, H31 0.1099
C25: C7 0.1516, H9 0.1095, H22 0.1092, C29 0.1518
O28: H8 0.0958, C29 0.1432
C29: C23 0.1522, C25 0.1518, H26 0.1097, O28 0.1432
C30: C2 0.1546, C10 0.1545, H15 0.1091, C23 0.1513
C32: C4 0.1543, C7 0.1552, H14 0.1090, H20 0.1090

SMILES: O[C@H](CC1CCC1)[C@H](O)C1CCC1

Atoms in the order of the SMILES: O28, C29, C25, C7, C32, C4, C6, C23, O21, C30, C2, C16, C10


{"atoms": ["N", "C", "H", "C", "C", "C", "H", "H", "C", "H", "H", "H", "H", "H", "H", "H", "H", "C"],
 "positions": [[-0.0972, -0.094, -0.2454], [0.0393, -0.047, -0.04], [-0.0749, 0.1057, 0.1685], [-0.0885, -0.1136, 0.0039], [0.1004, 0.0653, 0.0368], [0.0252, 0.1381, 0.1445], [0.0411, 0.2444, 0.1532], [-0.0959, -0.2199, -0.013], [-0.0867, -0.0269, -0.1186], [-0.1327, 0.0709, -0.1074], [-0.1394, -0.0767, 0.0917], [-0.194, -0.1107, -0.2691], [0.2307, 0.0907, 0.216], [-0.0573, -0.0376, -0.3192], [0.1101, -0.114, -0.0871], [0.1676, 0.1271, -0.0215], [0.1131, -0.0483, 0.2257], [0.1388, 0.0466, 0.1809]]}

Bonds of each atom but hydrogen, with their lengths:
N1: C9 0.1438, H12 0.1010, H14 0.1011
C2: C4 0.1507, C5 0.1491, C9 0.1499, H15 0.1083
C4: C2 0.1507, H8 0.1079, C9 0.1501, H11 0.1080
C5: C2 0.1491, C6 0.1502, H16 0.1083, C18 0.1503
C6: H3 0.1079, C5 0.1502, H7 0.1078, C18 0.1503
C9: N1 0.1438, C2 0.1499, C4 0.1501, H10 0.1087
C18: C5 0.1503, C6 0.1503, H13 0.1078, H17 0.1080

SMILES: N[C@H]1C[C@@H]1C1CC1

Atoms in the order of the SMILES: N1, C9, C4, C2, C5, C18, C6


{"atoms": ["H", "F", "C", "H", "H", "F", "H", "H", "C", "H", "C", "C", "H", "C", "H", "F", "H", "H", "C", "O", "C", "H", "C"],
 "positions": [[0.1676, -0.1906, -0.0411], [-0.0167, -0.3673, 0.1745], [-0.0289, 0.1288, 0.0221], [-0.1954, 0.261, 0.0699], [0.0328, 0.0606, 0.0818], [-0.1799, 0.1129, 0.2018], [-0.1277, -0.0934, -0.1933], [0.1356, 0.2744, 0.0063], [0.0789, -0.2229, 0.0126], [0.1434, -0.4196, 0.066], [-0.039, -0.1672, -0.0136], [0.1013, -0.3307, 0.1132], [0.0378, -0.037, -0.1652], [-0.0575, -0.0607, -0.1168], [0.1106, 0.3229, -0.2312], [-0.0441, 0.2835, 0.1987], [-0.0315, 0.2044, -0.2409], [-0.1271, -0.1985, 0.0409], [0.059, 0.2254, -0.0525], [-0.1159, 0.0572, -0.0621], [-0.1189, 0.2018, 0.12], [0.1701, -0.2972, 0.1911], [0.0453, 0.2523, -0.182]]}

Bonds of each atom but hydrogen, with their lengths:
F2: C12 0.1379
C3: H5 0.1096, C19 0.1504, O20 0.1407, C21 0.1517
F6: C21 0.1353
C9: H1 0.1086, C11 0.1330, C12 0.1491
C11: C9 0.1330, C14 0.1494, H18 0.1082
C12: F2 0.1379, C9 0.1491, H10 0.1091, H22 0.1092
C14: H7 0.1089, C11 0.1494, H13 0.1095, O20 0.1425
F16: C21 0.1359
C19: C3 0.1504, H8 0.1083, C23 0.1330
O20: C3 0.1407, C14 0.1425
C21: C3 0.1517, H4 0.1089, F6 0.1353, F16 0.1359
C23: H15 0.1080, H17 0.1080, C19 0.1330

Double bonds: C9=C11, C19=C23

SMILES: C=C[C@H](OC/C=C/CF)C(F)F

Atoms in the order of the SMILES: C23, C19, C3, O20, C14, C11, C9, C12, F2, C21, F6, F16


{"atoms": ["H", "C", "N", "C", "C", "C", "H", "H", "C", "H", "C", "H", "H", "C", "C", "C", "H", "H", "C", "H", "H", "H", "H", "H", "H", "H", "C", "C", "H", "N", "C", "C"],
 "positions": [[0.1022, -0.1425, 0.3463], [-0.0536, 0.2908, -0.0875], [0.2095, 0.0355, -0.136], [0.1348, -0.353, 0.1203], [0.1715, -0.2034, 0.1393], [0.0774, 0.02, -0.1386], [0.3481, -0.049, -0.0133], [-0.0619, 0.0243, -0.2995], [-0.2778, 0.3708, -0.0496], [-0.1019, 0.4571, 0.0387], [0.0342, -0.0692, -0.038], [0.0513, -0.3622, 0.0511], [0.2143, -0.421, 0.0903], [0.0868, -0.3552, 0.2669], [-0.1018, 0.1909, -0.1724], [-0.1407, 0.3801, -0.0268], [-0.4329, 0.2636, -0.1519], [-0.2774, 0.1052, -0.2601], [-0.0057, 0.0946, -0.2379], [-0.0025, -0.4126, 0.2902], [0.0623, 0.1486, -0.3039], [-0.3457, 0.4402, -0.0021], [-0.0255, -0.1717, 0.2267], [0.0529, 0.2972, -0.0689], [0.2743, -0.1951, 0.1751], [-0.0668, -0.099, -0.0159], [-0.3267, 0.2717, -0.1336], [0.074, -0.2015, 0.2595], [0.167, -0.385, 0.3343], [0.2503, -0.0437, -0.0349], [-0.2389, 0.1823, -0.1945], [0.1491, -0.1088, 0.0273]]}

Bonds of each atom but hydrogen, with their lengths:
C2: C15 0.1397, C16 0.1387, H24 0.1083
N3: C6 0.1330, N30 0.1348
C4: C5 0.1552, H12 0.1088, H13 0.1088, C14 0.1543
C5: C4 0.1552, H25 0.1092, C28 0.1548, C32 0.1483
C6: N3 0.1330, C11 0.1412, C19 0.1494
C9: C16 0.1393, H22 0.1081, C27 0.1388
C11: C6 0.1412, H26 0.1076, C32 0.1380
C14: C4 0.1543, H20 0.1087, C28 0.1544, H29 0.1089
C15: C2 0.1397, C19 0.1510, C31 0.1391
C16: C2 0.1387, C9 0.1393, H10 0.1083
C19: C6 0.1494, H8 0.1091, C15 0.1510, H21 0.1091
C27: C9 0.1388, H17 0.1081, C31 0.1393
C28: H1 0.1087, C5 0.1548, C14 0.1544, H23 0.1089
N30: N3 0.1348, H7 0.1003, C32 0.1355
C31: C15 0.1391, H18 0.1083, C27 0.1393
C32: C5 0.1483, C11 0.1380, N30 0.1355

Aromatic bonds: C2:C15, C2:C16, N3:C6, N3:N30, C6:C11, C9:C16, C9:C27, C11:C32, C15:C31, C27:C31, N30:C32

SMILES: c1ccc(Cc2cc(C3CCC3)[nH]n2)cc1

Atoms in the order of the SMILES: C9, C27, C31, C15, C19, C6, C11, C32, C5, C4, C14, C28, N30, N3, C2, C16